Calculated enthalpies of isomers (gas phase, 298.15 K, from a machine-learned potential, ±0.3 kcal/mol)

C12H12N4O5S

isomer                                                  ΔH relative to the lowest isomer listed (kcal/mol)
C[C@@H](O[C@@]1(N(C#N)C(=O)c2cccnc2)CCSO1)[N+](=O)[O-]  0.0
C[C@@H](O[C@]1(N(C#N)C(=O)c2cccnc2)CCSO1)[N+](=O)[O-]   0.4

C13H12FNS

isomer                       ΔH relative to the lowest isomer listed (kcal/mol)
C/N=C(\Cc1cccs1)c1ccc(F)cc1  0.0
C/N=C(/Cc1cccs1)c1ccc(F)cc1  0.8

C6H12NO2P

isomer                ΔH relative to the lowest isomer listed (kcal/mol)
CC(=O)C/C(=N\O)P(C)C  0.0
CC(=O)C/C(=N/O)P(C)C  1.4

C12H21BrN2O3S

isomer                                                      ΔH relative to the lowest isomer listed (kcal/mol)
CS(=O)(=O)[C@@]12CNCC[C@@H]1C[C@@H]1C[C@@H](O)C[C@]1(Br)N2  0.0
CS(=O)(=O)[C@@]12CNCC[C@@H]1C[C@H]1C[C@@H](O)C[C@]1(Br)N2   1.4
CS(=O)(=O)[C@@]12CNCC[C@@H]1C[C@H]1C[C@H](O)C[C@@]1(Br)N2   1.7
CS(=O)(=O)[C@@]12CNCC[C@@H]1C[C@@H]1C[C@H](O)C[C@]1(Br)N2   2.7